A relaxed molecule, computed positions (Å). Atoms in the order of the SMILES, hydrogens last

**C/N=C\CNC(C)=O**

C1: at (2.050, 2.087, -1.549)
N2: at (2.315, 0.799, -0.931)
C3: at (1.376, 0.195, -0.332)
C4: at (-0.058, 0.654, -0.138)
N5: at (-0.770, -0.184, 0.799)
C6: at (-1.362, -1.341, 0.393)
C7: at (-1.993, -2.171, 1.481)
O8: at (-1.375, -1.678, -0.777)
H9: at (1.005, 2.401, -1.549)
H10: at (2.647, 2.843, -1.040)
H11: at (2.397, 2.047, -2.580)
H12: at (1.606, -0.774, 0.106)
H13: at (-0.089, 1.682, 0.222)
H14: at (-0.588, 0.609, -1.088)
H15: at (-0.719, 0.019, 1.779)
H16: at (-1.381, -3.057, 1.638)
H17: at (-2.972, -2.498, 1.144)
H18: at (-2.089, -1.636, 2.423)

Double bonds: N2=C3, C6=O8

Angles: C1–N2–C3 119°, N2–C3–C4 128°, C3–C4–N5 112°, C4–N5–C6 121°, N5–C6–C7 116°, N5–C6–O8 122°, C7–C6–O8 122°